# Conformers of Oc1ccc(Cl)nc1SCC(F)(F)F (calculated, gas phase, atoms numbered as in the SMILES, hydrogens last, machine-learned potential, ±0.1 kcal/mol)

| conformer | shape | energy above the lowest (kcal/mol) |
| --- | --- | --- |
| 1 | H15-O1-C2-C3 169°; N7-C8-S9-C10 -46°; C8-S9-C10-C11 -81°; S9-C10-C11-F12 178° | 0.00 |
| 2 | H15-O1-C2-C3 -1°; N7-C8-S9-C10 -7°; C8-S9-C10-C11 -93°; S9-C10-C11-F12 -62° | 2.02 |
| 3 | H15-O1-C2-C3 165°; N7-C8-S9-C10 -25°; C8-S9-C10-C11 -171°; S9-C10-C11-F12 62° | 2.32 |
| 4 | H15-O1-C2-C3 0°; N7-C8-S9-C10 0°; C8-S9-C10-C11 -180°; S9-C10-C11-F12 61° | 3.22 |